Computed effects of one substituent (gas phase, 298.15 K, ±3 kJ/mol)

Bond dissociation enthalpy:

| substituent | molecule | product | bond dissociation enthalpy (kJ/mol) |
| --- | --- | --- | --- |
| ethynyl | C#CC1C=C1c1ccc(C(F)(F)F)cc1 | C#CC1[C]=C1c1ccc(C(F)(F)F)cc1 + [H] | 454 |
| methoxycarbonyl | COC(=O)C1C=C1c1ccc(C(F)(F)F)cc1 | COC(=O)C1[C]=C1c1ccc(C(F)(F)F)cc1 + [H] | 466 |
| tert-butyl | CC(C)(C)C1C=C1c1ccc(C(F)(F)F)cc1 | CC(C)(C)C1[C]=C1c1ccc(C(F)(F)F)cc1 + [H] | 453 |
| H | FC(F)(F)c1ccc(C2=CC2)cc1 | FC(F)(F)c1ccc(C2=[C]C2)cc1 + [H] | 459 |
| amino | NC1C=C1c1ccc(C(F)(F)F)cc1 | NC1[C]=C1c1ccc(C(F)(F)F)cc1 + [H] | 430 |

| substituent | molecule | product | bond dissociation enthalpy (kJ/mol) |
| --- | --- | --- | --- |
| trifluoromethoxy | OCC(COC(F)(F)F)C(F)(F)F | [CH2]O + FC(F)(F)[CH]COC(F)(F)F | 372 |
| 4-aminophenyl | Nc1ccc(CC(CO)C(F)(F)F)cc1 | Nc1ccc(C[CH]C(F)(F)F)cc1 + [CH2]O | 367 |
| benzyl | OCC(CCc1ccccc1)C(F)(F)F | [CH2]O + FC(F)(F)[CH]CCc1ccccc1 | 363 |
| H | CC(CO)C(F)(F)F | C[CH]C(F)(F)F + [CH2]O | 364 |
| 2-hydroxyethyl | OCCCC(CO)C(F)(F)F | OCCC[CH]C(F)(F)F + [CH2]O | 367 |

Hydrolysis of the C(=O)-N bond with O:

| substituent | molecule | product | reaction enthalpy (kJ/mol) |
| --- | --- | --- | --- |
| formyl | O=Cc1cccc(C(=O)NCCl)c1 | NCCl + O=Cc1cccc(C(=O)O)c1 | 4 |
| methylthio | CSc1cccc(C(=O)NCCl)c1 | CSc1cccc(C(=O)O)c1 + NCCl | 3 |
| benzyl | O=C(NCCl)c1cccc(Cc2ccccc2)c1 | NCCl + O=C(O)c1cccc(Cc2ccccc2)c1 | 5 |
| vinyl | C=Cc1cccc(C(=O)NCCl)c1 | C=Cc1cccc(C(=O)O)c1 + NCCl | 3 |
| H | O=C(NCCl)c1ccccc1 | NCCl + O=C(O)c1ccccc1 | 2 |